# Reaction thermochemistry (computed, gas phase, 298.15 K, from a machine-learned potential, ±2 kJ/mol)

reaction	type	heat of reaction (kJ/mol)	Gibbs energy of reaction (kJ/mol)
CS(=O)(=O)CC=O + NO (hydroxylamine) = CS(=O)(=O)CC=NO + O (water)	oxime formation	-62.7	-54.5
CS(=O)C(=O)CO + C (methane) = CC(=O)S(C)=O + CO (methanol)	exchange of groups with methane	21.1	8.8
CS(=O)CC(=O)Br + ClCl (chlorine) = CS(=O)C(Cl)C(=O)Br + Cl (hydrogen chloride)	chlorination of a saturated carbon	-97.8	-94.0
CS(=O)CC(=O)CCO + C (methane) = CC(=O)CS(C)=O + CCO (ethanol)	exchange of groups with methane	22.8	7.1
CS(=O)CC(=O)CO + CO (methanol) = COC(O)(CO)CS(C)=O	addition of methanol to the carbonyl group	-39.5	15.9
CS(=O)CC(=O)Cl + ClCl (chlorine) = O=C(Cl)CS(=O)CCl + Cl (hydrogen chloride)	chlorination of a saturated carbon	-102.2	-98.4
CS(=O)CC(=O)Oc1ccccc1 + ClCl (chlorine) = CS(=O)CC(=O)Oc1ccc(Cl)cc1 + Cl (hydrogen chloride)	chlorination of the aromatic ring	-121.1	-118.6
CS(=O)CC(N)=O + C (methane) = CC(N)=O (acetamide) + CS(C)=O (dimethyl sulfoxide)	exchange of groups with methane	23.5	7.3